Enthalpies of homolysis of C=Cc1cncnc1 (calculated, isolated molecules, 298.15 K, ±1.9 kJ/mol)

bond	radicals formed	enthalpy of homolysis (kJ/mol)
C-C	[CH]=C (vinyl radical) + [c]1cncnc1	489.6
C-H	[CH]=Cc1cncnc1 + [H] (hydrogen atom)	464.7
C-H	C=[C]c1cncnc1 + [H] (hydrogen atom)	432.9
C-H	C=Cc1[c]ncnc1 + [H] (hydrogen atom)	441.1
C-H	C=Cc1cn[c]nc1 + [H] (hydrogen atom)	457.5